## Reaction enthalpies from bond strengths (calculated, isolated molecules, 298.15 K, bond dissociation enthalpies in kJ/mol, ±3 kJ/mol)

COC(=O)CCc1cccc(C(F)(F)F)c1 + chlorine (ClCl) → COC(=O)CCl + FC(F)(F)c1cccc(CCl)c1: ΔH -61.4 kJ/mol
  broken: C-C in COC(=O)CCc1cccc(C(F)(F)F)c1 313.1, Cl-Cl in chlorine (ClCl) 242.0
  formed: C-Cl in COC(=O)CCl 318.9, C-Cl in FC(F)(F)c1cccc(CCl)c1 297.6